# Calculated enthalpies of isomers (gas phase, 298.15 K)

## C10H14ClN3O3 (±3 kJ/mol)

{"isomer": "COC(=O)[C@@H]1C[C@H]([C@@H](O)n2cncn2)C[C@@H]1Cl", "relative_enthalpy_kj_per_mol": 0}
{"isomer": "NN[C@@]1(Cl)CCCC[C@H]1OC(=O)c1cocn1", "relative_enthalpy_kj_per_mol": 73}
{"isomer": "COc1c(Cl)cc(C(N)=O)cc1OCCNN", "relative_enthalpy_kj_per_mol": 154}
{"isomer": "CO[C@@]1(N)C[C@H](C(=O)c2cnoc2Cl)CCN1", "relative_enthalpy_kj_per_mol": 182}

## C5H7NO2 (±1.5 kJ/mol)

{"isomer": "COC#CCC(N)=O", "relative_enthalpy_kj_per_mol": 0}
{"isomer": "C#CCCC[N+](=O)[O-]", "relative_enthalpy_kj_per_mol": 219}

## C6H10O3 (±1.7 kJ/mol)

{"isomer": "C/C(=C/CC(=O)O)CO", "relative_enthalpy_kj_per_mol": 0}
{"isomer": "C/C(=C/CO)CC(=O)O", "relative_enthalpy_kj_per_mol": 2}
{"isomer": "COC/C(C)=C\\C(=O)O", "relative_enthalpy_kj_per_mol": 39}
{"isomer": "CO/C(C)=C/OC(C)=O", "relative_enthalpy_kj_per_mol": 65}

## C10H12N2O (±1 kJ/mol)

{"isomer": "Cc1ccc([C@@H]2NC(=O)[C@H]2N)cc1", "relative_enthalpy_kj_per_mol": 0}
{"isomer": "Cc1ccc([C@@H]2NC(=O)[C@@H]2N)cc1", "relative_enthalpy_kj_per_mol": 0}